# Computed acidities (isolated molecules, 298.15 K, from a machine-learned potential, ±0.6 kcal/mol)

## CC(=O)NC(=S)Nc1ccc(C(F)(F)F)cc1

ion formed: atom; deprotonation enthalpy (kcal/mol)
CC(=O)NC(=S)[N-]c1ccc(C(F)(F)F)cc1: N; 326.6
CC(=O)[N-]C(=S)Nc1ccc(C(F)(F)F)cc1: N; 331.5
[CH2-]C(=O)NC(=S)Nc1ccc(C(F)(F)F)cc1: C; 341.2

## CC(=O)NC(=S)Nc1cccs1

CC(=O)NC(=S)[N-]c1cccs1: N; 330.4
CC(=O)[N-]C(=S)Nc1cccs1: N; 334.5
[CH2-]C(=O)NC(=S)Nc1cccs1: C; 345.2